# Geometry and vibrations of NC(=O)[C@H]1CCOC1, C5H9NO2 (computed, gas phase, Å, at the energy minimum)

Vibrational wavenumbers, cm⁻¹: 52, 69, 217, 246, 323, 350, 404, 534, 647, 671, 753, 774, 813, 866, 932, 946, 980, 995, 1066, 1099, 1125, 1141, 1214, 1243, 1253, 1292, 1317, 1345, 1356, 1380, 1410, 1505, 1516, 1533, 1622, 1763, 3013, 3027, 3083, 3118, 3127, 3128, 3139, 3570, 3722
Zero-point energy: 3.948 eV
Entropy at 298.15 K (vibrations below 60 cm^-1 counted as 60): 363.9 J/(mol K)
Rotational constants (GHz): 3.915, 1.605, 1.496

17
C5H9NO2
H -0.20 0.51 1.92
C -0.14 0.32 0.86
C 1.27 0.55 0.30
H -1.75 1.88 -1.63
C 0.76 -1.50 -0.48
H -0.33 0.87 -1.64
N -1.11 1.28 -1.15
O 1.33 -0.25 -0.87
H 1.47 1.58 0.01
O -2.06 1.75 0.84
H -0.28 -1.79 1.41
H 1.53 -2.12 -0.02
H 0.41 -1.99 -1.39
H -1.35 -1.34 0.09
C -0.36 -1.18 0.52
H 2.02 0.23 1.02
C -1.19 1.19 0.20